# Bond lengths and angles (calculated, isolated molecules, atoms numbered as in the SMILES, hydrogens last)

## C[Si](C)(C)[C@@H](Cc1ccccc1)N=O

| bond | length (Å) |
| --- | --- |
| C1-Si2 | 1.863 |
| Si2-C3 | 1.864 |
| Si2-C4 | 1.864 |
| Si2-C5 | 1.928 |
| C5-C6 | 1.528 |
| C6-C7 | 1.505 |
| C7:C8 | 1.394 |
| C8:C9 | 1.392 |
| C9:C10 | 1.389 |
| C10:C11 | 1.392 |
| C11:C12 | 1.389 |
| C5-N13 | 1.463 |
| N13=O14 | 1.215 |
| C12:C7 | 1.397 |

| angle | value (degrees) |
| --- | --- |
| C1-Si2-C3 | 109.4 |
| C1-Si2-C4 | 110.6 |
| C1-Si2-C5 | 108.4 |
| C3-Si2-C4 | 111.7 |
| C3-Si2-C5 | 109.2 |
| C4-Si2-C5 | 107.4 |
| Si2-C5-C6 | 115.5 |
| Si2-C5-N13 | 105.3 |
| C6-C5-N13 | 114.1 |
| C5-C6-C7 | 112.4 |
| C6-C7-C8 | 120.9 |
| C6-C7-C12 | 120.7 |
| C8-C7-C12 | 118.4 |
| C7-C8-C9 | 120.9 |

## C[Si](C)(C)C[C@@H](C=O)N=O

| bond | length (Å) |
| --- | --- |
| C1-Si2 | 1.865 |
| Si2-C3 | 1.864 |
| Si2-C4 | 1.866 |
| Si2-C5 | 1.897 |
| C5-C6 | 1.534 |
| C6-C7 | 1.507 |
| C7=O8 | 1.206 |
| C6-N9 | 1.493 |
| N9=O10 | 1.206 |

| angle | value (degrees) |
| --- | --- |
| C1-Si2-C3 | 110.5 |
| C1-Si2-C4 | 109.8 |
| C1-Si2-C5 | 110.7 |
| C3-Si2-C4 | 111.0 |
| C3-Si2-C5 | 108.8 |
| C4-Si2-C5 | 106.0 |
| Si2-C5-C6 | 116.2 |
| C5-C6-C7 | 110.4 |
| C5-C6-N9 | 106.0 |
| C7-C6-N9 | 107.7 |
| C6-C7-O8 | 123.2 |
| C6-N9-O10 | 113.0 |